Bond lengths and angles, calculated (isolated molecules, atoms numbered as in the SMILES, hydrogens last)

CP(C)N(C(=O)[C@@H]1Oc2nnoc2[C@@]1(S)/C=N/O)c1nnsn1

bond	length (Å)
C1-P2	1.827
P2-C3	1.824
P2-N4	1.777
N4-C5	1.378
C5=O6	1.214
C5-C7	1.522
C7-O8	1.453
O8-C9	1.352
C9:N10	1.352
N10:N11	1.263
N11:O12	1.479
O12:C13	1.321
C13-C14	1.487
C14-S15	1.849
C14-C16	1.492
C16=N17	1.272
N17-O18	1.392
N4-C19	1.398
C19:N20	1.371
N20:N21	1.293
N21:S22	1.653
S22:N23	1.613
C14-C7	1.583
N23:C19	1.314
C13:C9	1.340

angle	value (degrees)
C1-P2-C3	101.0
C1-P2-N4	101.9
C3-P2-N4	100.4
P2-N4-C5	124.1
P2-N4-C19	116.2
C5-N4-C19	119.5
N4-C5-O6	123.0
N4-C5-C7	119.5
O6-C5-C7	117.5
C5-C7-O8	112.7
C5-C7-C14	112.6
O8-C7-C14	108.2
C7-O8-C9	102.0
O8-C9-N10	133.4

CP(C)N(C(=O)NB(O)O)C(=O)c1nnn(C(F)(F)F)n1

bond	length (Å)
C1-P2	1.827
P2-C3	1.823
P2-N4	1.767
N4-C5	1.426
C5=O6	1.211
C5-N7	1.363
N7-B8	1.454
B8-O9	1.358
B8-O10	1.359
N4-C11	1.391
C11=O12	1.206
C11-C13	1.495
C13:N14	1.360
N14:N15	1.300
N15:N16	1.328
N16-C17	1.451
C17-F18	1.316
C17-F19	1.311
C17-F20	1.316
N16:N21	1.325
N21:C13	1.317

angle	value (degrees)
C1-P2-C3	100.8
C1-P2-N4	101.7
C3-P2-N4	100.5
P2-N4-C5	120.3
P2-N4-C11	123.5
C5-N4-C11	115.5
N4-C5-O6	120.1
N4-C5-N7	115.0
O6-C5-N7	124.8
C5-N7-B8	127.6
N7-B8-O9	115.8
N7-B8-O10	123.0
O9-B8-O10	121.1
N4-C11-O12	125.4

CP(C)N(C(=O)N[C@@]1(N)CC(N)(N)c2ccccc21)c1cn[nH]c1

bond	length (Å)
C1-P2	1.830
P2-C3	1.829
P2-N4	1.744
N4-C5	1.395
C5=O6	1.225
C5-N7	1.366
N7-C8	1.481
C8-N9	1.441
C8-C10	1.534
C10-C11	1.534
C11-N12	1.459
C11-N13	1.463
C11-C14	1.520
C14:C15	1.388
C15:C16	1.393
C16:C17	1.394
C17:C18	1.393
C18:C19	1.388
N4-C20	1.416
C20:C21	1.411
C21:N22	1.327
N22:N23	1.345
N23:C24	1.349
C19-C8	1.521
C24:C20	1.378
C19:C14	1.391

angle	value (degrees)
C1-P2-C3	100.1
C1-P2-N4	102.8
C3-P2-N4	102.9
P2-N4-C5	124.2
P2-N4-C20	116.2
C5-N4-C20	119.6
N4-C5-O6	121.4
N4-C5-N7	115.5
O6-C5-N7	123.1
C5-N7-C8	119.7
N7-C8-N9	113.8
N7-C8-C10	106.9
N7-C8-C19	109.2
N9-C8-C10	111.3

CP(C)N(C(=O)N[C@@H]1CN(C(=O)O)CN1)c1c[nH]cn1

bond	length (Å)
C1-P2	1.827
P2-C3	1.826
P2-N4	1.753
N4-C5	1.401
C5=O6	1.225
C5-N7	1.358
N7-C8	1.436
C8-C9	1.537
C9-N10	1.452
N10-C11	1.341
C11=O12	1.213
C11-O13	1.361
N10-C14	1.476
C14-N15	1.446
N4-C16	1.411
C16:C17	1.371
C17:N18	1.376
N18:C19	1.349
C19:N20	1.314
N15-C8	1.469
N20:C16	1.375

angle	value (degrees)
C1-P2-C3	100.8
C1-P2-N4	103.6
C3-P2-N4	103.0
P2-N4-C5	122.1
P2-N4-C16	115.1
C5-N4-C16	122.8
N4-C5-O6	120.7
N4-C5-N7	116.8
O6-C5-N7	122.6
C5-N7-C8	121.3
N7-C8-C9	114.8
N7-C8-N15	114.0
C9-C8-N15	105.3
C8-C9-N10	100.8

CP(C)N(C(=O)Nc1ccncn1)[C@@H]1CCCC[C@H]1O

bond	length (Å)
C1-P2	1.839
P2-C3	1.827
P2-N4	1.745
N4-C5	1.386
C5=O6	1.222
C5-N7	1.374
N7-C8	1.384
C8:C9	1.395
C9:C10	1.383
C10:N11	1.339
N11:C12	1.329
C12:N13	1.331
N4-C14	1.481
C14-C15	1.524
C15-C16	1.526
C16-C17	1.525
C17-C18	1.525
C18-C19	1.522
C19-O20	1.416
N13:C8	1.336
C19-C14	1.527

angle	value (degrees)
C1-P2-C3	100.7
C1-P2-N4	105.5
C3-P2-N4	102.6
P2-N4-C5	125.6
P2-N4-C14	114.8
C5-N4-C14	114.0
N4-C5-O6	123.8
N4-C5-N7	113.8
O6-C5-N7	122.4
C5-N7-C8	128.1
N7-C8-C9	125.2
N7-C8-N13	112.8
C9-C8-N13	122.0
C8-C9-C10	115.7

CP(C)N(C(=O)Nc1conn1)[C@@]12CCC[C@@H]1CC[C@@H]2N

bond	length (Å)
C1-P2	1.828
P2-C3	1.829
P2-N4	1.740
N4-C5	1.397
C5=O6	1.223
C5-N7	1.366
N7-C8	1.379
C8:C9	1.357
C9:O10	1.344
O10:N11	1.399
N11:N12	1.264
N4-C13	1.486
C13-C14	1.546
C14-C15	1.523
C15-C16	1.521
C16-C17	1.535
C17-C18	1.531
C18-C19	1.525
C19-C20	1.526
C20-N21	1.463
N12:C8	1.374
C17-C13	1.573
C20-C13	1.550

angle	value (degrees)
C1-P2-C3	99.7
C1-P2-N4	102.7
C3-P2-N4	103.4
P2-N4-C5	117.8
P2-N4-C13	117.7
C5-N4-C13	122.4
N4-C5-O6	122.4
N4-C5-N7	116.3
O6-C5-N7	121.3
C5-N7-C8	121.3
N7-C8-C9	133.5
N7-C8-N12	119.4
C9-C8-N12	107.1
C8-C9-O10	107.3